**Computed proton affinities of N#Cc1coc(CN)n1 (isolated molecules, 298.15 K, ±0.5 kcal/mol)**

ion formed: atom; proton affinity (kcal/mol)
N#Cc1coc(CN)[nH+]1: N; 208.1
N#Cc1coc(C[NH3+])n1: N; 207.9
[NH+]#Cc1coc(CN)n1: N; 189.0